# Isomers (computed, gas phase, 298.15 K)

## C9H14OS (±0.9 kJ/mol)

{"isomer": "C=C[C@H](S/C=C\\CC)C(C)=O", "relative_enthalpy_kj_per_mol": 0}
{"isomer": "C=C[C@H](S/C=C/CC)C(C)=O", "relative_enthalpy_kj_per_mol": 0}

## C4H6N4 (±1.5 kJ/mol)

{"isomer": "Nc1ccc(N)nn1", "relative_enthalpy_kj_per_mol": 0}
{"isomer": "C1Cc2n[nH]nc2N1", "relative_enthalpy_kj_per_mol": 88}

## C12H20BN3O4 (±4 kJ/mol)

{"isomer": "NC(=O)N1CC[C@H](B(O)O)[C@@H]2[C@H]1[C@H]1CCC[C@@]21/C=N/O", "relative_enthalpy_kj_per_mol": 0}
{"isomer": "C#C[C@H]1NC[C@]2(O)CNCO[C@@]23CN[C@@H](B(O)O)C[C@H]13", "relative_enthalpy_kj_per_mol": 113}

## C12H11NO2 (±1 kJ/mol)

{"isomer": "COC(=O)[C@H]1C[C@@H]1c1ccc(C#N)cc1", "relative_enthalpy_kj_per_mol": 0}
{"isomer": "COC(=O)[C@H]1C[C@H]1c1ccc(C#N)cc1", "relative_enthalpy_kj_per_mol": 4}